## Electron affinities of radicals (calculated, isolated molecules, 298.15 K, ±0.03 eV)

radical: anion; electron affinity (eV)
COC(=O)[CH]C=CCc1ccccc1: COC(=O)[CH-]C=CCc1ccccc1; 1.764